Calculated bonds broken and formed (isolated molecules, 298.15 K, bond dissociation enthalpies in kJ/mol, ±2 kJ/mol)

CNS(=O)(=O)c1cccc(C)c1 + OO → Cc1cccc(S(=O)(=O)O)c1 + CNO
Broken: S-N in CNS(=O)(=O)c1cccc(C)c1 310, O-O in OO 210
Formed: S-O in Cc1cccc(S(=O)(=O)O)c1 371, N-O in CNO 264
ΔH = 520 - 635 = -115 kJ/mol

CNS(=O)(=O)c1cccc(CN)c1 + BrBr → Br + NCc1cccc(S(=O)(=O)NCBr)c1
Broken: H-C in CNS(=O)(=O)c1cccc(CN)c1 401, Br-Br in BrBr 192
Formed: H-Br in Br 365, C-Br in NCc1cccc(S(=O)(=O)NCBr)c1 281
ΔH = 593 - 646 = -53 kJ/mol